Proton affinities (computed, isolated molecules, 298.15 K, ±0.03 eV):

CP(CO)c1nn[nH]n1:

ion formed: atom; proton affinity (eV)
- CP(CO)c1n[nH]n[nH+]1: N; 9.247
- C[PH+](CO)c1nn[nH]n1: P; 9.241
- CP(CO)c1nn[nH][nH+]1: N; 8.642
- CP(CO)c1n[nH][nH+]n1: N; 8.285

CP(COCCCc1ccc([Si](C)(C)C)cc1)c1ccc[nH]1:

- C[PH+](COCCCc1ccc([Si](C)(C)C)cc1)c1ccc[nH]1: P; 10.069
- CP(C[OH+]CCCc1ccc([Si](C)(C)C)cc1)c1ccc[nH]1: O; 9.049

CP(CS(C)(=O)=O)C1(Cc2nnon2)CCC1:

- C[PH+](CS(C)(=O)=O)C1(Cc2nnon2)CCC1: P; 9.769
- CP(CS(C)(=O)=O)C1(Cc2non[nH+]2)CCC1: N; 9.139
- CP(CS(C)(=O)=[OH+])C1(Cc2nnon2)CCC1: O; 9.121
- CP(CS(C)(=O)=O)C1(Cc2nno[nH+]2)CCC1: N; 9.010
- CP(CS(C)(=O)=O)C1(Cc2n[nH+]on2)CCC1: N; 8.044

CP(CS(C)(=O)=O)C1(Cl)CCC(C(=O)O)Cc2[nH]nnc21:

- CP(CS(C)(=O)=O)C1(Cl)CCC(C(=O)O)Cc2[nH]n[nH+]c21: N; 9.828
- C[PH+](CS(C)(=O)=O)C1(Cl)CCC(C(=O)O)Cc2[nH]nnc21: P; 9.744
- CP(CS(C)(=O)=O)C1(Cl)CCC(C(=O)O)Cc2[nH][nH+]nc21: N; 9.389
- CP(CS(C)(=O)=[OH+])C1(Cl)CCC(C(=O)O)Cc2[nH]nnc21: O; 8.974
- CP(CS(C)(=O)=O)C1(Cl)CCC(C(=O)[OH2+])Cc2[nH]nnc21: O; 7.624

CP(CS(N)(=O)=O)C1(F)CCCCNC1:

- CP(CS(N)(=O)=O)C1(F)CCCC[NH2+]C1: N; 10.166
- C[PH+](CS(N)(=O)=O)C1(F)CCCCNC1: P; 9.659

CP(CS(N)(=O)=O)c1cc(NCN)ccc1OC(F)(F)F:

- CP(CS(N)(=O)=O)c1cc(NC[NH3+])ccc1OC(F)(F)F: N; 10.090
- CP(CS(N)(=O)=O)c1cc([NH2+]CN)ccc1OC(F)(F)F: N; 9.849
- C[PH+](CS(N)(=O)=O)c1cc(NCN)ccc1OC(F)(F)F: P; 9.789